## Calculated reaction energies (isolated molecules, 298.15 K, machine-learned potential, ±0.7 kcal/mol)

reaction: type; ΔH (kcal/mol); Gibbs energy of reaction (kcal/mol)
- C#CC(N)C(=O)NCC(=O)O + hydrogen, [H][H] = C=CC(N)C(=O)NCC(=O)O: hydrogenation of the C#C bond to C=C; -43.7; -33.5
- C#CC(N)C(=O)NCC(=O)O + methanol, CO = C#CC(N)C(=O)NCC(=O)OC + water, O: esterification with methanol; -5.2; -3.9
- C#CC(N)C(=O)NCC(=O)O + water, O = C#CC(N)C(=O)O + glycine, NCC(=O)O: hydrolysis of the C(=O)-N bond; 7.8; 5.8
- C#CC(N)C(=O)NCC(=O)O + methane, C = aminomethylacetylene, C#CCN + CC(=O)NCC(=O)O: exchange of groups with methane; 3.0; -0.1
- C#CC(N)C(=O)NCC(=O)O + methylamine, CN = C#CC(N)C(=O)NCC(=O)NC + water, O: condensation of the acid with methylamine; -8.9; -7.6
- C#CC(N)C(=O)NCC(=O)O = C#CC(N)C(=O)NC + carbon dioxide, O=C=O: loss of carbon dioxide; -6.5; -17.8
- C#CC(N)C(=O)NCC(=O)O + chlorine, ClCl = C#CC(N)C(=O)NC(Cl)C(=O)O + hydrogen chloride, Cl: chlorination of a saturated carbon; -26.3; -25.5
- C#CC(N)C(=O)NCC(=O)O + chlorine, ClCl = C#CC(N)(Cl)C(=O)NCC(=O)O + hydrogen chloride, Cl: chlorination of a saturated carbon; -31.1; -30.1